## Enthalpies of homolysis, computed (gas phase, 298.15 K, some bonds left out, from a machine-learned potential, ±2 kJ/mol)

### CC(=O)NC=C[N+](=O)[O-]

bond  radicals formed                   enthalpy of homolysis (kJ/mol)
C-H   CC(=O)NC=[C][N+](=O)[O-] + [H]    499
C-N   CC([NH])=O + [CH]=C[N+](=O)[O-]   493
N-H   CC(=O)[N]C=C[N+](=O)[O-] + [H]    432
C-H   [CH2]C(=O)NC=C[N+](=O)[O-] + [H]  409
C-C   [CH3] + O=[C]NC=C[N+](=O)[O-]     384
C-N   C[C]=O + [NH]C=C[N+](=O)[O-]      372
C-N   [CH]=CNC(C)=O + O=[N+][O-]        324

### CC(=O)CC(=O)OO

bond  radicals formed           enthalpy of homolysis (kJ/mol)
C-H   [CH2]C(=O)CC(=O)OO + [H]  401
O-H   CC(=O)CC(=O)O[O] + [H]    401
C-H   CC(=O)[CH]C(=O)OO + [H]   387
C-C   [CH3] + O=[C]CC(=O)OO     360
C-O   CC(=O)C[C]=O + [O]O       341
C-C   C[C]=O + [CH2]C(=O)OO     323
O-O   CC(=O)CC([O])=O + [OH]    193

### c1ccc2c3c(cnc2c1)CCNCC3

bond  radicals formed                   enthalpy of homolysis (kJ/mol)
C-H   [c]1cccc2c3c(cnc12)CCNCC3 + [H]   480
C-H   [c]1ccc2c3c(cnc2c1)CCNCC3 + [H]   472
C-H   [c]1ccc2ncc3c(c2c1)CCNCC3 + [H]   472
C-H   [c]1cccc2ncc3c(c12)CCNCC3 + [H]   462
C-H   [c]1nc2ccccc2c2c1CCNCC2 + [H]     443
N-H   c1ccc2c3c(cnc2c1)CC[N]CC3 + [H]   400
C-H   [CH]1Cc2cnc3ccccc3c2CCN1 + [H]    387
C-H   [CH]1Cc2c(cnc3ccccc23)CCN1 + [H]  386
C-H   [CH]1CNCCc2cnc3ccccc3c21 + [H]    379
C-H   [CH]1CNCCc2c1cnc1ccccc21 + [H]    375